## Calculated electron affinities of radicals (isolated molecules, 298.15 K, from a machine-learned potential, ±2 kJ/mol)

radical                       anion                          electron affinity (kJ/mol)
C=Cc1cccc(-c2ccc([NH])cc2)c1  C=Cc1cccc(-c2ccc([NH-])cc2)c1  188
C=Cc1cccc([O])c1              C=Cc1cccc([O-])c1              230
C=Cc1cccc(C([O])=O)c1         C=Cc1cccc(C(=O)[O-])c1         354